# Computed conformers (isolated molecules, atoms numbered as in the SMILES, hydrogens last, from a machine-learned potential, ±0.4 kJ/mol)

## CCc1cc(/C=N/O)ccc1C#N

conformer  shape                                                  relative energy (kJ/mol)
1          C1-C2-C3-C4 -97°; C4-C5-C6-N7 1°; C6-N7-O8-H21 -180°   0.0
2          C1-C2-C3-C4 96°; C4-C5-C6-N7 -180°; C6-N7-O8-H21 180°  0.1
3          C1-C2-C3-C4 0°; C4-C5-C6-N7 -1°; C6-N7-O8-H21 180°     2.8
4          C1-C2-C3-C4 -1°; C4-C5-C6-N7 180°; C6-N7-O8-H21 180°   3.3
5          C1-C2-C3-C4 41°; C4-C5-C6-N7 -2°; C6-N7-O8-H21 180°    5.3

## CCc1cc(C=O)[nH]c1O

conformer  shape                                                  relative energy (kJ/mol)
1          C1-C2-C3-C4 94°; C4-C5-C6-O7 180°; N8-C9-O10-H19 179°  0.0
2          C1-C2-C3-C4 94°; C4-C5-C6-O7 180°; N8-C9-O10-H19 30°   8.5
3          C1-C2-C3-C4 90°; C4-C5-C6-O7 0°; N8-C9-O10-H19 178°    17.0

19
CCc1cc(C=O)[nH]c1O conformer 1, 0.0 kJ/mol
C -2.3011 0.9455 -1.0132
C -1.6872 -0.4264 -0.7343
C -0.3163 -0.3440 -0.1417
C 0.0584 -0.3531 1.2219
C 1.4323 -0.2068 1.2979
C 2.3289 -0.1612 2.4188
O 3.5375 -0.0286 2.3094
N 1.9067 -0.1051 0.0079
C 0.8673 -0.1855 -0.8450
O 1.1143 -0.1094 -2.1686
H -3.2962 0.8525 -1.4466
H -1.6810 1.5183 -1.7033
H -2.3794 1.5201 -0.0917
H -2.3317 -0.9850 -0.0552
H -1.6601 -1.0110 -1.6594
H -0.6028 -0.4623 2.0661
H 1.8501 -0.2552 3.4063
H 2.8775 0.0019 -0.2304
H 0.2828 -0.2045 -2.6389

19
CCc1cc(C=O)[nH]c1O conformer 2, 8.5 kJ/mol
C -0.0034 -2.6507 -0.7649
C -0.0952 -1.2970 -1.4670
C -0.0242 -0.1477 -0.5138
C 1.1042 0.6044 -0.1153
C 0.6952 1.5539 0.8051
C 1.4034 2.5793 1.5177
O 0.8629 3.3450 2.3014
N -0.6618 1.3926 0.9858
C -1.0881 0.3772 0.1974
O -2.3679 -0.0565 0.1708
H -0.0587 -3.4685 -1.4825
H -0.8193 -2.7662 -0.0526
H 0.9340 -2.7387 -0.2168
H 0.7111 -1.2030 -2.1953
H -1.0314 -1.2427 -2.0245
H 2.1135 0.4801 -0.4725
H 2.4841 2.6361 1.3152
H -1.1906 1.9351 1.6472
H -2.9679 0.6672 0.3647

19
CCc1cc(C=O)[nH]c1O conformer 3, 17.0 kJ/mol
C 1.0244 0.2549 2.4656
C 1.2930 -0.6091 1.2338
C 0.3655 -0.3092 0.0992
C 0.5268 0.6345 -0.9407
C -0.5994 0.6066 -1.7404
C -0.9497 1.3499 -2.9250
O -0.2477 2.1919 -3.4499
N -1.4549 -0.3447 -1.2028
C -0.8771 -0.8821 -0.1103
O -1.5528 -1.8361 0.5665
H 1.7208 0.0227 3.2705
H 1.1258 1.3099 2.2166
H 0.0106 0.1018 2.8357
H 2.3198 -0.4610 0.8988
H 1.2226 -1.6673 1.5051
H 1.3761 1.2751 -1.1084
H -1.9416 1.1011 -3.3516
H -2.3573 -0.6040 -1.5584
H -1.0048 -2.1350 1.2958

## CCc1cc(C=O)c(CCCc2cc(C(=O)C/C=N\O)c[nH]2)[nH]1

conformer  shape                                                                                                                         relative energy (kJ/mol)
1          C1-C2-C3-C4 -111°; C4-C5-C6-O7 -177°; C5-C8-C9-C10 -75°; C8-C9-C10-C11 -56°; C9-C10-C11-C12 -55°                              0.0
2          C1-C2-C3-C4 117°; C4-C5-C6-O7 177°; C5-C8-C9-C10 72°; C8-C9-C10-C11 35°; C9-C10-C11-C12 50°                                   0.6
3          C1-C2-C3-C4 -122°; C4-C5-C6-O7 -176°; C5-C8-C9-C10 -74°; C8-C9-C10-C11 -37°; C9-C10-C11-C12 -49°                              2.4
4          C1-C2-C3-C4 118°; C4-C5-C6-O7 176°; C5-C8-C9-C10 131°; C8-C9-C10-C11 -58°; C9-C10-C11-C12 81°                                 4.6
5          C1-C2-C3-C4 -2°; C4-C5-C6-O7 -1°; C5-C8-C9-C10 96°; C8-C9-C10-C11 -160°; C9-C10-C11-C12 63°; hydrogen bond O20-H···O7 1.80 Å  5.3

## CCc1cc(C=O)cc2cccc(S(N)(=O)=O)c12

conformer  shape                                                                           relative energy (kJ/mol)
1          C1-C2-C3-C4 95°; C4-C5-C6-O7 2°; C12-C13-S14-N15 9°; C13-S14-N15-H30 -125°      0.0
2          C1-C2-C3-C4 -13°; C4-C5-C6-O7 -2°; C12-C13-S14-N15 -12°; C13-S14-N15-H30 -106°  1.5
3          C1-C2-C3-C4 94°; C4-C5-C6-O7 -178°; C12-C13-S14-N15 10°; C13-S14-N15-H30 108°   1.9
4          C1-C2-C3-C4 95°; C4-C5-C6-O7 3°; C12-C13-S14-N15 126°; C13-S14-N15-H30 -99°     2.0
5          C1-C2-C3-C4 92°; C4-C5-C6-O7 2°; C12-C13-S14-N15 -108°; C13-S14-N15-H30 -113°   2.2

## CCc1cc(CC(=O)[C@@H]2CCNC2)nc(CN)n1

conformer  shape                                                                                           relative energy (kJ/mol)
1          C1-C2-C3-C4 -108°; C4-C5-C6-C7 86°; C5-C6-C7-O8 -120°; C6-C7-C9-C10 -98°; N14-C15-C16-N17 -35°  0.0
2          C1-C2-C3-C4 109°; C4-C5-C6-C7 90°; C5-C6-C7-O8 -117°; C6-C7-C9-C10 -100°; N14-C15-C16-N17 53°   1.3
3          C1-C2-C3-C4 -103°; C4-C5-C6-C7 -66°; C5-C6-C7-O8 85°; C6-C7-C9-C10 -168°; N14-C15-C16-N17 2°    2.7
4          C1-C2-C3-C4 107°; C4-C5-C6-C7 80°; C5-C6-C7-O8 -26°; C6-C7-C9-C10 -177°; N14-C15-C16-N17 78°    6.5
5          C1-C2-C3-C4 179°; C4-C5-C6-C7 115°; C5-C6-C7-O8 129°; C6-C7-C9-C10 -152°; N14-C15-C16-N17 35°   6.8

## CCc1cc(C[C@@H]2CCCNC2)nc2ccc(C(=O)OC)cc12

conformer  shape                                                                                                               relative energy (kJ/mol)
1          C1-C2-C3-C4 -1°; C4-C5-C6-C7 79°; C5-C6-C7-C8 179°; C16-C17-C18-O19 0°; C17-C18-O20-C21 -179°; C6 on C7 axial       0.0
2          C1-C2-C3-C4 100°; C4-C5-C6-C7 -72°; C5-C6-C7-C8 -55°; C16-C17-C18-O19 0°; C17-C18-O20-C21 -180°; C6 on C7 axial     0.5
3          C1-C2-C3-C4 101°; C4-C5-C6-C7 109°; C5-C6-C7-C8 -61°; C16-C17-C18-O19 -179°; C17-C18-O20-C21 -180°; C6 on C7 axial  1.5
4          C1-C2-C3-C4 -101°; C4-C5-C6-C7 -153°; C5-C6-C7-C8 -173°; C16-C17-C18-O19 -2°; C17-C18-O20-C21 180°; C6 on C7 axial  4.7
5          C1-C2-C3-C4 -2°; C4-C5-C6-C7 87°; C5-C6-C7-C8 66°; C16-C17-C18-O19 -177°; C17-C18-O20-C21 -180°; C6 on C7 axial     10.5